Geometry, computed (isolated molecules, Å, at the energy minimum):

O=C(NCO)OCS, C3H7NO3S:

15
C3H7NO3S
C -0.9100 -0.9380 -2.0249
C -0.0619 0.0680 -0.1008
H 1.0948 2.2051 2.1029
O -0.0078 -1.0111 0.4522
H -0.9482 -0.6838 -3.0780
H 2.0643 -0.3538 1.5492
C 0.9483 1.1864 1.7596
H 0.4482 2.0209 -0.1333
S -2.5600 -1.4751 -1.5572
H -2.1877 -2.0184 -0.3936
N 0.2846 1.2421 0.4797
H 0.2943 0.6559 2.4490
O 2.2145 0.5825 1.7096
O -0.4774 0.2534 -1.3688
H -0.1957 -1.7342 -1.8455

Rotational constants (GHz): 5.093, 0.762, 0.737

O=C(NCO)OC[N+](=O)[O-], C3H6N2O5:

16
C3H6N2O5
O 1.7873 0.0670 2.2502
H 0.8475 0.0260 2.4495
H -2.1805 -0.5916 -1.0807
N 1.4821 -0.4896 -0.0442
N -2.0606 1.4635 -0.7793
C -1.5992 0.2192 -1.5075
H -1.8239 0.3867 -2.5531
H 1.9838 0.1515 -0.6336
H 3.1174 -0.9258 1.1235
O -3.2316 1.7479 -0.9595
C 2.0403 -0.8651 1.2361
H 1.6400 -1.8444 1.4908
C 0.1394 -0.5018 -0.1684
O -1.2635 2.0627 -0.0875
O -0.2354 0.0442 -1.3686
O -0.6431 -0.9504 0.6325

Rotational constants (GHz): 3.041, 0.738, 0.674

O=C(NCO)OCc1ccccc1, C9H11NO3:

24
C9H11NO3
H -3.5497 -0.6231 2.6381
H 1.2989 -0.9354 -4.3855
C -1.5118 -0.7602 1.9844
H 0.8961 -2.0747 -2.3866
C -2.6893 -0.0810 2.2721
C -0.4685 1.3091 1.3354
H -1.4565 -1.8318 2.1272
C 0.8617 -0.8191 1.1806
H 0.9763 -1.6926 1.8166
O 0.8098 -1.3611 -0.1566
H -1.6957 3.0605 1.4843
H 1.1669 0.6086 -3.5153
C -2.7568 1.2967 2.0919
C -1.6455 1.9901 1.6249
O 2.9917 -0.3434 -3.4767
N 1.0217 -1.0790 -2.3553
C 1.5879 -0.3948 -3.4903
H 1.7364 -0.1800 1.2662
H -3.6712 1.8273 2.3165
H 0.3947 1.8387 0.9574
C 1.2032 -0.5227 -1.1296
O 1.6613 0.5871 -0.9516
C -0.3948 -0.0718 1.5133
H 3.2334 0.2526 -2.7613

Rotational constants (GHz): 2.029, 0.371, 0.353

O=C(NCS)OCCc1ccccc1, C10H13NO2S:

27
C10H13NO2S
H -1.9347 -1.4223 2.7707
H 0.1705 -0.7158 -2.3094
O -1.9809 0.8774 -0.3475
H 0.2722 -1.8317 1.5252
N -2.4298 -0.9504 0.8337
H 3.4366 0.5934 1.1541
H 0.3407 2.8410 -1.7349
H -2.8616 -2.6623 1.9121
C -2.0659 -1.9288 1.8212
C 2.7248 -0.9981 -0.1013
S -0.5587 -2.8786 1.4393
C 1.8141 1.2324 -0.0897
C 2.7261 0.3041 0.3927
H 3.4356 -1.7212 0.2733
C -0.1331 1.8741 -1.5517
C 0.8904 -0.4277 -1.5542
H -1.9763 2.8147 -0.9289
H -0.5634 1.5373 -2.4954
C -1.7252 0.2180 0.8010
C 0.8856 0.8778 -1.0694
H -2.7542 -1.2814 -0.0590
C 1.8049 -1.3622 -1.0763
H -0.8651 2.4368 0.4086
H 1.7910 -2.3726 -1.4597
O -1.0059 0.6085 1.6896
C -1.2532 2.0968 -0.5484
H 1.8153 2.2408 0.3045

Rotational constants (GHz): 0.745, 0.574, 0.389

O=C(NCS)OCS, C3H7NO2S2:

15
C3H7NO2S2
H -2.2716 -1.9941 0.3272
H 3.2266 -0.0758 -0.2852
C 2.2198 -0.0521 -0.6907
S 2.2318 1.2261 -1.9879
H 1.5216 0.8421 1.0930
C -0.0337 -0.0208 0.1470
H 1.0443 0.8829 -2.4997
O -0.7713 0.4779 1.1607
O -0.4909 -0.5743 -0.8281
H -2.6384 0.8917 1.7630
N 1.2897 0.1714 0.3814
C -2.1710 0.2276 1.0449
H 1.9974 -1.0093 -1.1488
S -2.6526 -1.4472 1.4862
H -2.5015 0.4540 0.0370

Rotational constants (GHz): 4.567, 0.557, 0.552

O=C(NCS)OC[N+](=O)[O-], C3H6N2O4S:

16
C3H6N2O4S
H -2.4215 -0.7562 0.2152
N -1.1186 -2.3506 -0.0812
S 2.6253 1.1079 -1.4317
O -0.6403 -0.3940 1.1997
H 1.6433 0.4680 -2.0779
O 0.0505 -2.3234 -0.4057
H -2.0544 -1.7377 1.6827
H 1.3545 0.7714 1.3916
O -1.9456 -3.1878 -0.3967
C -0.2615 0.5042 0.2331
C 1.5205 2.0149 -0.3101
H 2.1491 2.7228 0.2215
C -1.6539 -1.2458 0.8052
H 0.7824 2.5584 -0.8891
N 0.8253 1.1920 0.6469
O -0.8551 0.6560 -0.8034

Rotational constants (GHz): 2.308, 0.609, 0.534